## Binding of pairs of molecules (calculated, isolated molecules, best geometry found, against the relaxed molecules far apart, machine-learned potential, ±0.4 kJ/mol)

pair: energy gained on contact (kJ/mol); closest contact
CC/C=C(/C)O with CBr: 20; O···H 2.45 Å